## Bond lengths and angles of COCc1cccc(S(C)(=O)=O)c1, computed (isolated molecules, atoms numbered as in the SMILES, hydrogens last)

bond	length (Å)
C1-O2	1.414
O2-C3	1.410
C3-C4	1.510
C4:C5	1.396
C5:C6	1.389
C6:C7	1.392
C7:C8	1.389
C8-S9	1.765
S9-C10	1.767
S9=O11	1.433
S9=O12	1.433
C8:C13	1.392
C13:C4	1.390

angle	value (degrees)
C1-O2-C3	112.0
O2-C3-C4	112.8
C3-C4-C5	119.9
C3-C4-C13	121.0
C5-C4-C13	119.1
C4-C5-C6	120.9
C5-C6-C7	120.2
C6-C7-C8	118.7
C7-C8-S9	119.4
C7-C8-C13	121.5
S9-C8-C13	119.1
C8-S9-C10	103.4
C8-S9-O11	108.0
C8-S9-O12	108.2